Enthalpies of isomers of C9H11BO2S (computed, isolated molecules, 298.15 K, ±0.02 eV):

isomer	relative enthalpy (eV)
CSc1cccc(/C=C/B(O)O)c1	0.000
OB(O)/C(=C/c1cccs1)C1CC1	0.940